Isomers (calculated, gas phase, 298.15 K):

C4H8N2O2 (±0.008 eV)

isomer: ΔH relative to the lowest isomer listed (eV)
C[C@@H]1CN[C@H]1[N+](=O)[O-]: 0.016
C[C@@H]1CN[C@@H]1[N+](=O)[O-]: 0.000

C13H9N (±0.03 eV)

C#Cc1cc(-c2ccccc2)ccn1: 0.000
C#C/C=C\C=C\c1ccc(C#N)cc1: 0.938